## Computed conformers (isolated molecules, atoms numbered as in the SMILES, hydrogens last, machine-learned potential, ±0.004 eV)

### CCC(=C=O)P(C)C

conformer,shape,relative energy (eV)
1,C1-C2-C3-C4 -109°; C2-C3-P6-C7 -114°,0.000
2,C1-C2-C3-C4 -1°; C2-C3-P6-C7 -130°,0.015
3,C1-C2-C3-C4 79°; C2-C3-P6-C7 44°,0.028

### CCC(=C=O)c1cccs1

conformer,shape,relative energy (eV)
1,C1-C2-C3-C4 -115°; C2-C3-C6-C7 -148°,0.000
2,C1-C2-C3-C4 111°; C2-C3-C6-C7 -12°,0.006
3,C1-C2-C3-C4 -1°; C2-C3-C6-C7 -163°,0.008

### CCC(=C=O)c1ccncc1

conformer,shape,relative energy (eV)
1,C1-C2-C3-C4 -1°; C2-C3-C6-C7 179°,0.000
2,C1-C2-C3-C4 107°; C2-C3-C6-C7 -7°,0.012

### CCC(O)=C=O

conformer,shape,relative energy (eV)
1,C1-C2-C3-O4 65°; C2-C3-O4-H12 -84°,0.000
2,C1-C2-C3-O4 58°; C2-C3-O4-H12 84°,0.000

### CCCC(=C=O)C(F)(F)F

conformer,shape,relative energy (eV)
1,C1-C2-C3-C4 -179°; C2-C3-C4-C5 -3°; C3-C4-C7-F8 59°,0.000
2,C1-C2-C3-C4 -61°; C2-C3-C4-C5 112°; C3-C4-C7-F8 69°,0.001
3,C1-C2-C3-C4 -177°; C2-C3-C4-C5 114°; C3-C4-C7-F8 -171°,0.013
4,C1-C2-C3-C4 -63°; C2-C3-C4-C5 -61°; C3-C4-C7-F8 59°,0.042

### CCCC(=C=O)C1CC1

conformer,shape,relative energy (eV)
1,C1-C2-C3-C4 -63°; C2-C3-C4-C5 120°; C3-C4-C7-C8 -75°,0.000
2,C1-C2-C3-C4 177°; C2-C3-C4-C5 115°; C3-C4-C7-C8 -145°,0.007
3,C1-C2-C3-C4 179°; C2-C3-C4-C5 116°; C3-C4-C7-C8 156°,0.015
4,C1-C2-C3-C4 69°; C2-C3-C4-C5 11°; C3-C4-C7-C8 149°,0.026
5,C1-C2-C3-C4 58°; C2-C3-C4-C5 91°; C3-C4-C7-C8 -74°,0.056